Calculated vibrations (gas phase, harmonic)

C=C[C@@H](Cl)N1C[C@H](C(F)F)Cc2sc(SC)c(CO)c21, C13H16ClF2NOS2:

Frequencies (harmonic, cm-1): 29, 41, 48, 53, 60, 73, 90, 101, 111, 112, 133, 158, 187, 199, 218, 228, 238, 272, 281, 302, 340, 347, 350, 372, 391, 425, 433, 444, 491, 519, 563, 569, 575, 621, 630, 687, 719, 745, 774, 795, 876, 902, 908, 956, 967, 973, 978, 984, 992, 1020, 1026, 1050, 1086, 1100, 1109, 1134, 1143, 1161, 1171, 1184, 1198, 1242, 1258, 1279, 1289, 1322, 1327, 1351, 1352, 1375, 1376, 1393, 1404, 1408, 1422, 1448, 1458, 1471, 1476, 1488, 1488, 1502, 1510, 1512, 1599, 1684, 3011, 3023, 3049, 3052, 3068, 3082, 3096, 3111, 3124, 3145, 3147, 3151, 3153, 3173, 3242, 3820
Zero-point energy: 726.9 kJ/mol
Entropy at 298.15 K (vibrations below 60 cm^-1 counted as 60): 642.4 J/(mol K)
Rotational constants (GHz): 0.353, 0.187, 0.138

NC[C@@H]1CCCC[C@@H]1Cc1ocnc1NN, C11H20N4O:

Frequencies (harmonic, cm-1): 28, 57, 71, 99, 105, 130, 164, 201, 216, 230, 257, 298, 323, 346, 364, 371, 377, 417, 460, 480, 492, 541, 591, 642, 674, 720, 751, 786, 814, 820, 838, 841, 863, 887, 898, 928, 952, 958, 971, 996, 1006, 1059, 1064, 1084, 1101, 1109, 1119, 1141, 1146, 1170, 1181, 1199, 1208, 1229, 1258, 1285, 1294, 1307, 1317, 1322, 1338, 1355, 1364, 1371, 1381, 1384, 1392, 1397, 1404, 1410, 1414, 1475, 1488, 1494, 1498, 1506, 1510, 1512, 1560, 1667, 1681, 1717, 2976, 3014, 3018, 3018, 3030, 3033, 3035, 3060, 3067, 3070, 3072, 3074, 3081, 3116, 3282, 3448, 3478, 3517, 3566, 3577
Zero-point energy: 839.8 kJ/mol
Entropy at 298.15 K (vibrations below 60 cm^-1 counted as 60): 516.6 J/(mol K)
Rotational constants (GHz): 0.744, 0.408, 0.289

C/C=C/C=N\C1CCC1, C8H13N:

Frequencies (harmonic, cm-1): 35, 96, 106, 143, 183, 208, 247, 323, 376, 475, 545, 590, 664, 768, 788, 805, 913, 935, 946, 948, 957, 977, 998, 1062, 1068, 1094, 1114, 1150, 1184, 1202, 1242, 1253, 1259, 1274, 1285, 1298, 1332, 1370, 1412, 1421, 1480, 1488, 1492, 1496, 1517, 1660, 1702, 3021, 3034, 3060, 3069, 3073, 3093, 3096, 3116, 3122, 3126, 3139, 3141, 3176
Zero-point energy: 509.3 kJ/mol
Entropy at 298.15 K (vibrations below 60 cm^-1 counted as 60): 404.8 J/(mol K)
Rotational constants (GHz): 4.022, 0.715, 0.641

C/C=C\C=N/C1CCC1, C8H13N:

Frequencies (harmonic, cm-1): 29, 64, 115, 118, 170, 224, 268, 339, 401, 506, 553, 614, 675, 741, 775, 792, 914, 934, 939, 941, 957, 974, 1005, 1030, 1064, 1065, 1110, 1150, 1179, 1201, 1241, 1253, 1258, 1272, 1281, 1287, 1366, 1385, 1427, 1457, 1480, 1492, 1492, 1496, 1517, 1647, 1692, 3024, 3042, 3061, 3069, 3073, 3098, 3117, 3126, 3127, 3139, 3145, 3160, 3193
Zero-point energy: 510.0 kJ/mol
Entropy at 298.15 K (vibrations below 60 cm^-1 counted as 60): 406.5 J/(mol K)
Rotational constants (GHz): 5.137, 0.694, 0.645

C/C=C\C=N\C1CCC1, C8H13N:

Frequencies (harmonic, cm-1): 37, 93, 106, 122, 169, 184, 284, 366, 391, 464, 484, 623, 659, 752, 791, 795, 917, 934, 935, 943, 976, 988, 1011, 1041, 1063, 1067, 1127, 1163, 1199, 1201, 1251, 1252, 1260, 1268, 1273, 1290, 1343, 1390, 1423, 1453, 1480, 1491, 1492, 1498, 1517, 1660, 1705, 2977, 3032, 3041, 3068, 3069, 3074, 3096, 3122, 3130, 3140, 3141, 3158, 3188
Zero-point energy: 509.4 kJ/mol
Entropy at 298.15 K (vibrations below 60 cm^-1 counted as 60): 406.3 J/(mol K)
Rotational constants (GHz): 5.623, 0.583, 0.577